**Conformers (computed, gas phase, atoms numbered as in the SMILES, hydrogens last, machine-learned potential, ±0.1 kcal/mol)**

C#Cc1cncnc1N(C)C[C@@H](O)[C@@H]1CCCC[C@H]1NN:

conformer	shape	energy above the lowest (kcal/mol)
1	N7-C8-N9-C10 3°; C8-N9-C11-C12 -82°; N9-C11-C12-O13 52°; C11-C12-O13-H31 100°; C11-C12-C14-C15 61°	0.00
2	N7-C8-N9-C10 169°; C8-N9-C11-C12 80°; N9-C11-C12-O13 68°; C11-C12-O13-H31 73°; C11-C12-C14-C15 -166°; C12 on C14 axial; N20 on C19 axial	1.48
3	N7-C8-N9-C10 -137°; C8-N9-C11-C12 78°; N9-C11-C12-O13 56°; C11-C12-O13-H31 -52°; C11-C12-C14-C15 -64°; C12 on C14 axial; N20 on C19 axial	2.78
4	N7-C8-N9-C10 167°; C8-N9-C11-C12 84°; N9-C11-C12-O13 68°; C11-C12-O13-H31 78°; C11-C12-C14-C15 -164°	3.66
5	N7-C8-N9-C10 -165°; C8-N9-C11-C12 81°; N9-C11-C12-O13 61°; C11-C12-O13-H31 -67°; C11-C12-C14-C15 179°	4.00

C#Cc1cncnc1N(C)C[C@@H](O)[C@H]1CCCC[C@@H]1NN:

conformer	shape	energy above the lowest (kcal/mol)
1	N7-C8-N9-C10 4°; C8-N9-C11-C12 109°; N9-C11-C12-O13 45°; C11-C12-O13-H31 -58°; C11-C12-C14-C15 44°; C12 on C14 equatorial; N20 on C19 equatorial; hydrogen bond N21-H···O13 2.26 Å	0.00
2	N7-C8-N9-C10 -156°; C8-N9-C11-C12 -86°; N9-C11-C12-O13 89°; C11-C12-O13-H31 -33°; C11-C12-C14-C15 170°; C12 on C14 axial; N20 on C19 axial; hydrogen bond O13-H···N7 1.91 Å	0.99
3	N7-C8-N9-C10 -157°; C8-N9-C11-C12 126°; N9-C11-C12-O13 149°; C11-C12-O13-H31 85°; C11-C12-C14-C15 48°; C12 on C14 axial; N20 on C19 axial	3.44
4	N7-C8-N9-C10 176°; C8-N9-C11-C12 -78°; N9-C11-C12-O13 172°; C11-C12-O13-H31 79°; C11-C12-C14-C15 65°; C12 on C14 axial; N20 on C19 axial	5.34
5	N7-C8-N9-C10 -158°; C8-N9-C11-C12 -90°; N9-C11-C12-O13 82°; C11-C12-O13-H31 -24°; C11-C12-C14-C15 175°; hydrogen bond O13-H···N7 1.89 Å	8.02

C#Cc1cncnc1N(C)C[C@@H](O)[C@H]1CCCC[C@H]1NN:

conformer	shape	energy above the lowest (kcal/mol)
1	N7-C8-N9-C10 -160°; C8-N9-C11-C12 -95°; N9-C11-C12-O13 58°; C11-C12-O13-H31 11°; C11-C12-C14-C15 46°; C12 on C14 axial; N20 on C19 equatorial; hydrogen bond O13-H···N7 1.88 Å; hydrogen bond N20-H···O13 2.30 Å; hydrogen bond N21-H···O13 2.28 Å	0.00
2	N7-C8-N9-C10 3°; C8-N9-C11-C12 -138°; N9-C11-C12-O13 39°; C11-C12-O13-H31 -26°; C11-C12-C14-C15 56°; C12 on C14 axial; N20 on C19 equatorial; hydrogen bond N20-H···O13 2.27 Å; hydrogen bond N21-H···O13 2.24 Å	0.63
3	N7-C8-N9-C10 10°; C8-N9-C11-C12 71°; N9-C11-C12-O13 -65°; C11-C12-O13-H31 157°; C11-C12-C14-C15 63°; C12 on C14 axial; N20 on C19 equatorial	2.28
4	N7-C8-N9-C10 -159°; C8-N9-C11-C12 -95°; N9-C11-C12-O13 54°; C11-C12-O13-H31 21°; C11-C12-C14-C15 37°; C12 on C14 axial; N20 on C19 equatorial; hydrogen bond O13-H···N7 1.92 Å; hydrogen bond N21-H···O13 2.04 Å	2.40
5	N7-C8-N9-C10 170°; C8-N9-C11-C12 111°; N9-C11-C12-O13 165°; C11-C12-O13-H31 94°; C11-C12-C14-C15 74°; C12 on C14 axial; N20 on C19 equatorial	5.82

CC(=O)Nc1ncno1:

conformer	shape	energy above the lowest (kcal/mol)
1	C1-C2-N4-C5 1°; C2-N4-C5-N6 -1°	0.00
2	C1-C2-N4-C5 1°; C2-N4-C5-N6 180°	0.86
3	C1-C2-N4-C5 178°; C2-N4-C5-N6 -176°	2.73
4	C1-C2-N4-C5 -178°; C2-N4-C5-N6 1°	4.10